**Deprotonation enthalpies of CCc1cnc(OC(C)=O)nc1 (computed, isolated molecules, 298.15 K, ±0.02 eV)**

ion formed,atom,deprotonation enthalpy (eV)
[CH2-]C(=O)Oc1ncc(CC)cn1,C,15.739